## Bonds broken and formed, calculated (gas phase, 298.15 K, bond dissociation enthalpies in kJ/mol, ±2 kJ/mol)

COC(=O)CC(C)C(C)(C)C + water, O → CC(CC(=O)O)C(C)(C)C + methanol, CO: ΔH 20.2 kJ/mol
  broken: C-O in COC(=O)CC(C)C(C)(C)C 419.2, O-H in water, O 496.4
  formed: C-O in CC(CC(=O)O)C(C)(C)C 457.3, O-H in methanol, CO 438.1

COC(=O)CC(C)N(C)C + ammonia, N → CC(N)N(C)C + methyl acetate, COC(C)=O: ΔH 21.1 kJ/mol
  broken: C-C in COC(=O)CC(C)N(C)C 324.6, N-H in ammonia, N 448.6
  formed: C-N in CC(N)N(C)C 340.0, C-H in methyl acetate, COC(C)=O 412.1